Bond lengths and angles of C=C(C)/C(C)=C/B(O)O (computed, gas phase, atoms numbered as in the SMILES, hydrogens last):

bond,length (Å)
C1=C2,1.342
C2-C3,1.503
C2-C4,1.479
C4-C5,1.502
C4=C6,1.353
C6-B7,1.556
B7-O8,1.373
B7-O9,1.364
C1-H10,1.081
C1-H11,1.079
C3-H12,1.087
C3-H13,1.090
C3-H14,1.090
C5-H15,1.091
C5-H16,1.091
C5-H17,1.083
C6-H18,1.087
O8-H19,0.956
O9-H20,0.960

angle,value (degrees)
C1-C2-C3,119.6
C1-C2-C4,121.3
C3-C2-C4,119.2
C2-C4-C5,117.1
C2-C4-C6,120.3
C5-C4-C6,122.6
C4-C6-B7,130.0
C6-B7-O8,120.3
C6-B7-O9,123.7
O8-B7-O9,116.1